# Conformers, computed (gas phase, atoms numbered as in the SMILES, hydrogens last, machine-learned potential, ±0.1 kcal/mol)

## OC/C=C/C=N\B(O)O

conformer	shape	relative energy (kcal/mol)
1	H10-O1-C2-C3 61°; O1-C2-C3-C4 -125°; C3-C4-C5-N6 178°; C5-N6-B7-O8 -112°; N6-B7-O8-H16 0°	0.00
2	H10-O1-C2-C3 -60°; O1-C2-C3-C4 123°; C3-C4-C5-N6 178°; C5-N6-B7-O8 -111°; N6-B7-O8-H16 0°	0.10
3	H10-O1-C2-C3 62°; O1-C2-C3-C4 -124°; C3-C4-C5-N6 180°; C5-N6-B7-O8 -91°; N6-B7-O8-H16 1°	1.14

17
OC/C=C/C=N\B(O)O conformer 1, 0.00 kcal/mol
O -0.9717 3.1072 -1.8353
C -0.3761 1.8271 -1.9889
C -0.9964 0.8174 -1.0795
C -0.3082 0.0696 -0.2090
C -0.9711 -0.8952 0.6710
N -0.4004 -1.6728 1.4952
B 1.0088 -1.7731 1.7819
O 1.7197 -2.8909 1.4378
O 1.6375 -0.7812 2.4738
H -0.8388 3.3863 -0.9270
H -0.5470 1.5533 -3.0292
H 0.7037 1.8681 -1.8240
H -2.0760 0.7187 -1.1361
H 0.7694 0.1665 -0.1265
H -2.0603 -0.9241 0.5884
H 1.1709 -3.5476 1.0086
H 2.5361 -1.0295 2.6988

17
OC/C=C/C=N\B(O)O conformer 2, 0.10 kcal/mol
O 3.4838 0.5109 1.0890
C 2.7251 -0.1347 0.0754
C 1.4347 -0.6668 0.6072
C 0.2327 -0.3308 0.1246
C -1.0060 -0.8796 0.6816
N -2.1845 -0.5953 0.3073
B -2.5774 0.2944 -0.7570
O -3.1987 1.4838 -0.4864
O -2.4015 -0.0758 -2.0564
H 2.9565 1.2347 1.4332
H 2.5371 0.5349 -0.7677
H 3.3534 -0.9513 -0.2773
H 1.5048 -1.3512 1.4467
H 0.1457 0.3541 -0.7126
H -0.8701 -1.5953 1.4959
H -3.3264 1.6164 0.4531
H -2.8094 0.5516 -2.6564

17
OC/C=C/C=N\B(O)O conformer 3, 1.14 kcal/mol
O 1.7096 0.1300 -3.2309
C 1.2070 -0.7747 -2.2585
C -0.0193 -0.2412 -1.5924
C -0.1471 -0.0891 -0.2690
C -1.3699 0.4459 0.3365
N -1.5751 0.6138 1.5781
B -0.6671 0.3153 2.6658
O -0.6749 -0.8924 3.2974
O 0.1850 1.2537 3.1670
H 1.9468 0.9439 -2.7819
H 0.9715 -1.6852 -2.8078
H 1.9659 -1.0185 -1.5107
H -0.8343 0.0508 -2.2475
H 0.6634 -0.3668 0.3984
H -2.1570 0.7179 -0.3712
H -1.3184 -1.4920 2.9214
H 0.1140 2.0886 2.7051

## OC/C=C\C=N\B(O)O

conformer	shape	relative energy (kcal/mol)
1	H10-O1-C2-C3 61°; O1-C2-C3-C4 -127°; C3-C4-C5-N6 -179°; C5-N6-B7-O8 -149°; N6-B7-O8-H16 -1°	0.00
2	H10-O1-C2-C3 69°; O1-C2-C3-C4 -165°; C3-C4-C5-N6 -11°; C5-N6-B7-O8 32°; N6-B7-O8-H16 178°	1.25
3	H10-O1-C2-C3 54°; O1-C2-C3-C4 53°; C3-C4-C5-N6 -179°; C5-N6-B7-O8 -132°; N6-B7-O8-H16 -1°	1.30

17
OC/C=C\C=N\B(O)O conformer 1, 0.00 kcal/mol
O -0.6600 3.5246 -0.5206
C 0.3137 2.5162 -0.2852
C 0.3583 1.5380 -1.4169
C 0.2583 0.2016 -1.3423
C 0.0843 -0.5697 -0.1164
N 0.0215 -1.8450 -0.1475
B -0.1965 -2.5691 1.1004
O 0.3217 -3.8191 1.2605
O -0.9351 -2.0183 2.1043
H -1.5151 3.0964 -0.5958
H 0.1446 2.0285 0.6747
H 1.2645 3.0442 -0.2229
H 0.4669 1.9945 -2.3940
H 0.3052 -0.3927 -2.2459
H -0.0001 -0.0188 0.8241
H 0.7877 -4.0993 0.4713
H -1.0199 -2.6121 2.8522

17
OC/C=C\C=N\B(O)O conformer 2, 1.25 kcal/mol
O 1.1645 -2.2817 2.2743
C 0.5191 -1.3146 1.4576
C -0.2598 -1.9623 0.3552
C -0.7482 -1.3796 -0.7517
C -0.6314 0.0373 -1.0870
N -0.2287 0.9283 -0.2631
B -0.1781 2.3179 -0.7028
O -1.0709 2.7910 -1.6164
O 0.7520 3.1678 -0.1796
H 1.8652 -2.6867 1.7609
H 1.2238 -0.5869 1.0526
H -0.1507 -0.7595 2.1126
H -0.4241 -3.0257 0.4899
H -1.2651 -1.9967 -1.4751
H -0.9229 0.3017 -2.1092
H -0.9371 3.7235 -1.7949
H 1.2925 2.7263 0.4765

17
OC/C=C\C=N\B(O)O conformer 3, 1.30 kcal/mol
O 1.6615 -1.9295 -0.2776
C 1.3053 -1.5513 -1.6016
C -0.1722 -1.3118 -1.7838
C -0.9204 -0.4940 -1.0283
C -0.4008 0.3379 0.0555
N -1.1834 1.0795 0.7372
B -0.6669 1.9555 1.7742
O -1.2499 1.9818 3.0089
O 0.3745 2.7917 1.5109
H 1.1262 -2.6877 -0.0346
H 1.6409 -2.3043 -2.3170
H 1.8685 -0.6406 -1.8019
H -0.6576 -1.8541 -2.5860
H -1.9826 -0.3986 -1.2140
H 0.6747 0.2926 0.2412
H -1.9967 1.3837 3.0530
H 0.5787 3.3493 2.2637

## C[Si](C)(C)[C@]12CCCC[C@H]1CN[C@@H]2C(N)=O

conformer	shape	relative energy (kcal/mol)
1	C1-Si2-C5-C6 -174°; N12-C13-C14-N15 153°; C13-C14-N15-H39 -178°; Si2 on C5 equatorial; C13 on C5 axial; C11 on C10 equatorial; hydrogen bond N12-H···O16 2.23 Å	0.00
2	C1-Si2-C5-C6 90°; N12-C13-C14-N15 32°; C13-C14-N15-H39 7°; Si2 on C5 equatorial; C13 on C5 axial; C11 on C10 equatorial	0.40
3	C1-Si2-C5-C6 -30°; N12-C13-C14-N15 23°; C13-C14-N15-H39 4°	1.96
4	C1-Si2-C5-C6 47°; N12-C13-C14-N15 128°; C13-C14-N15-H39 -3°; Si2 on C5 axial; C13 on C5 equatorial; C11 on C10 axial	2.89